# Effects of one substituent (computed, isolated molecules, 298.15 K, ±2 kJ/mol)

## Addition of hydrogen cyanide to the carbonyl group with C#N

substituent: molecule | product | reaction enthalpy (kJ/mol)
- H: CSC(=O)CC=O | CSC(=O)CC(O)C#N | -65.9
- tert-butyl: CSC(=O)CC(=O)C(C)(C)C | CSC(=O)CC(O)(C#N)C(C)(C)C | -61.9
- methyl: CSC(=O)CC(C)=O | CSC(=O)CC(C)(O)C#N | -56.2
- vinyl: C=CC(=O)CC(=O)SC | C=CC(O)(C#N)CC(=O)SC | -46.6
- isopropenyl: C=C(C)C(=O)CC(=O)SC | C=C(C)C(O)(C#N)CC(=O)SC | -43.5
- 2-furyl: CSC(=O)CC(=O)c1ccco1 | CSC(=O)CC(O)(C#N)c1ccco1 | -37.8

## Bond dissociation enthalpy

substituent: molecule | product | bond dissociation enthalpy (kJ/mol)
- H: NC(=O)CC=O | NC(=O)[CH]C=O + [H] | 377.1
- chloromethyl: NC(=O)CC(=O)CCl | NC(=O)[CH]C(=O)CCl + [H] | 378.8
- fluoromethyl: NC(=O)CC(=O)CF | NC(=O)[CH]C(=O)CF + [H] | 379.2
- carbamoyl: NC(=O)CC(=O)C(N)=O | NC(=O)[CH]C(=O)C(N)=O + [H] | 381.5
- mercapto: NC(=O)CC(=O)S | NC(=O)[CH]C(=O)S + [H] | 384.6
- bromo: NC(=O)CC(=O)Br | NC(=O)[CH]C(=O)Br + [H] | 386.2
- carboxymethyl: NC(=O)CC(=O)CC(=O)O | NC(=O)[CH]C(=O)CC(=O)O + [H] | 386.2
- chloro: NC(=O)CC(=O)Cl | NC(=O)[CH]C(=O)Cl + [H] | 386.5
- acetoxy: CC(=O)OC(=O)CC(N)=O | CC(=O)OC(=O)[CH]C(N)=O + [H] | 389.5
- fluoro: NC(=O)CC(=O)F | NC(=O)[CH]C(=O)F + [H] | 390.1
- 2-hydroxyethyl: NC(=O)CC(=O)CCO | NC(=O)[CH]C(=O)CCO + [H] | 390.7

## Proton affinity

substituent: molecule | product | proton affinity (kJ/mol)
- nitro: NC(NC(=O)c1ccccc1)[N+](=O)[O-] | NC(NC(=[OH+])c1ccccc1)[N+](=O)[O-] | 869.3
- bromo: NC(Br)NC(=O)c1ccccc1 | NC(Br)NC(=[OH+])c1ccccc1 | 888.4
- cyano: N#CC(N)NC(=O)c1ccccc1 | N#CC(N)NC(=[OH+])c1ccccc1 | 889.3
- hydroxy: NC(O)NC(=O)c1ccccc1 | NC(O)NC(=[OH+])c1ccccc1 | 891.7
- fluoro: NC(F)NC(=O)c1ccccc1 | NC(F)NC(=[OH+])c1ccccc1 | 892.9
- formyl: NC(C=O)NC(=O)c1ccccc1 | NC(C=O)NC(=[OH+])c1ccccc1 | 896.0
- mercapto: NC(S)NC(=O)c1ccccc1 | NC(S)NC(=[OH+])c1ccccc1 | 902.7
- trifluoromethyl: NC(NC(=O)c1ccccc1)C(F)(F)F | NC(NC(=[OH+])c1ccccc1)C(F)(F)F | 905.7
- acetoxy: CC(=O)OC(N)NC(=O)c1ccccc1 | CC(=O)OC(N)NC(=[OH+])c1ccccc1 | 908.4
- methylsulfonyl: CS(=O)(=O)C(N)NC(=O)c1ccccc1 | CS(=O)(=O)C(N)NC(=[OH+])c1ccccc1 | 909.6
- methoxycarbonyl: COC(=O)C(N)NC(=O)c1ccccc1 | COC(=O)C(N)NC(=[OH+])c1ccccc1 | 911.0
- chloro: NC(Cl)NC(=O)c1ccccc1 | NC(Cl)NC(=[OH+])c1ccccc1 | 913.1
- hydroxymethyl: NC(CO)NC(=O)c1ccccc1 | NC(CO)NC(=[OH+])c1ccccc1 | 918.6
- carboxy: NC(NC(=O)c1ccccc1)C(=O)O | NC(NC(=[OH+])c1ccccc1)C(=O)O | 919.2
- carbamoyl: NC(=O)C(N)NC(=O)c1ccccc1 | NC(=O)C(N)NC(=[OH+])c1ccccc1 | 920.3
- isopropyl: CC(C)C(N)NC(=O)c1ccccc1 | CC(C)C(N)NC(=[OH+])c1ccccc1 | 924.4
- acetyl: CC(=O)C(N)NC(=O)c1ccccc1 | CC(=O)C(N)NC(=[OH+])c1ccccc1 | 927.1
- ethynyl: C#CC(N)NC(=O)c1ccccc1 | C#CC(N)NC(=[OH+])c1ccccc1 | 933.1
- H: NCNC(=O)c1ccccc1 | NCNC(=[OH+])c1ccccc1 | 935.7
- methylthio: CSC(N)NC(=O)c1ccccc1 | CSC(N)NC(=[OH+])c1ccccc1 | 938.7
- benzyl: NC(Cc1ccccc1)NC(=O)c1ccccc1 | NC(Cc1ccccc1)NC(=[OH+])c1ccccc1 | 939.0
- methoxy: COC(N)NC(=O)c1ccccc1 | COC(N)NC(=[OH+])c1ccccc1 | 940.8
- amino: NC(N)NC(=O)c1ccccc1 | NC(N)NC(=[OH+])c1ccccc1 | 941.8
- vinyl: C=CC(N)NC(=O)c1ccccc1 | C=CC(N)NC(=[OH+])c1ccccc1 | 943.8
- methyl: CC(N)NC(=O)c1ccccc1 | CC(N)NC(=[OH+])c1ccccc1 | 946.1
- ethyl: CCC(N)NC(=O)c1ccccc1 | CCC(N)NC(=[OH+])c1ccccc1 | 949.0
- acetamido: CC(=O)NC(N)NC(=O)c1ccccc1 | CC(=O)NC(N)NC(=[OH+])c1ccccc1 | 949.6
- dimethylamino: CN(C)C(N)NC(=O)c1ccccc1 | CN(C)C(N)NC(=[OH+])c1ccccc1 | 953.3
- phenyl: NC(NC(=O)c1ccccc1)c1ccccc1 | NC(NC(=[OH+])c1ccccc1)c1ccccc1 | 954.2
- cyclopropyl: NC(NC(=O)c1ccccc1)C1CC1 | NC(NC(=[OH+])c1ccccc1)C1CC1 | 955.5
- tert-butyl: CC(C)(C)C(N)NC(=O)c1ccccc1 | CC(C)(C)C(N)NC(=[OH+])c1ccccc1 | 959.2
- aminomethyl: NCC(N)NC(=O)c1ccccc1 | NCC(N)NC(=[OH+])c1ccccc1 | 961.2